# Geometry, computed (gas phase, Å, at the energy minimum)

## CCc1cccc(C(N)=O)c1S, C9H11NOS

Rotational constants (GHz): 1.228, 0.675, 0.474

23
CCc1cccc(C(N)=O)c1S
C -2.564 0.938 -1.606
C -1.783 -0.372 -1.715
C -0.840 -0.570 -0.560
C -1.241 -1.358 0.516
C -0.426 -1.548 1.623
C 0.808 -0.920 1.665
C 1.243 -0.116 0.608
C 2.586 0.531 0.732
N 2.898 0.968 1.982
O 3.378 0.642 -0.192
C 0.426 0.045 -0.528
S 0.875 1.023 -1.926
H -1.891 1.794 -1.577
H -3.164 0.950 -0.697
H -3.232 1.061 -2.458
H -2.480 -1.209 -1.741
H -1.225 -0.391 -2.652
H -2.209 -1.840 0.470
H -0.745 -2.180 2.438
H 1.464 -1.074 2.510
H 2.182 1.096 2.671
H 3.757 1.479 2.078
H 2.185 1.051 -1.640

## CCc1cccc(CN)c1Br, C9H12BrN

Rotational constants (GHz): 0.919, 0.829, 0.465

23
CCc1cccc(CN)c1Br
C 2.896 -0.649 -1.270
C 1.470 -1.067 -1.627
C 0.448 -0.187 -0.963
C -0.071 0.909 -1.657
C -0.977 1.776 -1.066
C -1.386 1.557 0.242
C -0.905 0.475 0.978
C -1.409 0.247 2.382
N -2.391 -0.826 2.528
C 0.011 -0.375 0.350
Br 0.688 -1.858 1.336
H 3.083 0.376 -1.586
H 3.058 -0.706 -0.195
H 3.623 -1.297 -1.759
H 1.308 -2.106 -1.344
H 1.330 -1.001 -2.706
H 0.250 1.071 -2.677
H -1.363 2.619 -1.622
H -2.090 2.232 0.713
H -1.867 1.171 2.734
H -0.575 0.028 3.047
H -1.970 -1.712 2.277
H -3.159 -0.678 1.887

## CCc1cccc(CN)c1O, C9H13NO

Rotational constants (GHz): 1.583, 0.938, 0.639

24
CCc1cccc(CN)c1O
C 2.564 -0.237 1.732
C 2.322 -0.785 0.327
C 1.179 -0.092 -0.359
C 1.388 0.938 -1.270
C 0.326 1.603 -1.873
C -0.974 1.219 -1.573
C -1.222 0.180 -0.680
C -2.625 -0.295 -0.417
N -2.857 -0.462 1.027
C -0.138 -0.458 -0.063
O -0.333 -1.468 0.827
H 2.811 0.824 1.693
H 1.672 -0.357 2.344
H 3.386 -0.761 2.219
H 3.222 -0.662 -0.278
H 2.112 -1.852 0.389
H 2.406 1.225 -1.504
H 0.510 2.407 -2.571
H -1.812 1.718 -2.044
H -3.331 0.390 -0.892
H -2.765 -1.278 -0.872
H -2.815 0.436 1.492
H -3.773 -0.851 1.200
H -1.253 -1.384 1.146

## CCc1cccc(Cc2ccccc2)c1SC, C16H18S

Rotational constants (GHz): 0.774, 0.302, 0.256

35
CCc1cccc(Cc2ccccc2)c1SC
C -3.401 2.668 -0.167
C -3.137 1.163 -0.129
C -1.976 0.828 0.769
C -2.231 0.513 2.104
C -1.196 0.269 2.993
C 0.120 0.338 2.553
C 0.416 0.635 1.224
C 1.856 0.658 0.780
C 2.244 -0.557 -0.033
C 2.980 -0.417 -1.208
C 3.329 -1.529 -1.967
C 2.945 -2.802 -1.557
C 2.215 -2.952 -0.383
C 1.867 -1.837 0.372
C -0.643 0.875 0.329
S -0.285 1.288 -1.365
C -0.493 -0.331 -2.144
H -3.606 3.047 0.834
H -4.256 2.896 -0.802
H -2.532 3.193 -0.561
H -2.951 0.808 -1.141
H -4.023 0.646 0.242
H -3.258 0.467 2.444
H -1.411 0.031 4.026
H 0.932 0.156 3.245
H 2.488 0.714 1.669
H 2.051 1.550 0.185
H 3.262 0.574 -1.540
H 3.892 -1.401 -2.881
H 3.208 -3.667 -2.149
H 1.909 -3.937 -0.057
H 1.280 -1.960 1.273
H -0.343 -0.179 -3.211
H -1.498 -0.710 -1.974
H 0.245 -1.037 -1.771

## CCc1cccc(NC(C)=O)c1C, C11H15NO

Rotational constants (GHz): 1.601, 0.465, 0.375

28
CCc1cccc(NC(C)=O)c1C
C -3.194 0.038 -1.695
C -2.722 -1.018 -0.697
C -1.648 -0.498 0.225
C -2.012 -0.093 1.509
C -1.073 0.428 2.384
C 0.254 0.560 1.999
C 0.629 0.161 0.717
N 1.956 0.272 0.259
C 3.064 0.732 0.922
C 4.324 0.737 0.087
O 3.066 1.123 2.072
C -0.314 -0.371 -0.183
C 0.137 -0.792 -1.558
H -3.984 -0.353 -2.336
H -3.580 0.910 -1.168
H -2.376 0.375 -2.332
H -3.568 -1.336 -0.087
H -2.379 -1.907 -1.228
H -3.044 -0.196 1.820
H -1.368 0.734 3.377
H 0.995 0.960 2.668
H 2.115 -0.021 -0.686
H 4.597 1.771 -0.115
H 5.123 0.289 0.671
H 4.224 0.206 -0.857
H 0.510 0.058 -2.135
H -0.672 -1.234 -2.129
H 0.936 -1.536 -1.504

## CCc1cccc(OC)c1C=O, C10H12O2

Rotational constants (GHz): 1.461, 0.752, 0.523

24
CCc1cccc(OC)c1C=O
C -1.272 2.989 -0.095
C 0.180 2.512 -0.081
C 0.291 1.062 0.309
C 0.545 0.765 1.649
C 0.631 -0.546 2.087
C 0.477 -1.606 1.201
C 0.233 -1.330 -0.140
O 0.067 -2.302 -1.075
C 0.156 -3.647 -0.642
C 0.132 0.002 -0.601
C -0.100 0.206 -2.049
O -0.401 1.263 -2.567
H -1.321 4.049 -0.342
H -1.736 2.843 0.880
H -1.844 2.441 -0.840
H 0.621 2.680 -1.060
H 0.745 3.095 0.648
H 0.676 1.578 2.349
H 0.825 -0.755 3.130
H 0.546 -2.620 1.558
H 0.005 -4.252 -1.529
H -0.617 -3.875 0.092
H 1.138 -3.860 -0.218
H 0.024 -0.692 -2.666